Conformers (calculated, isolated molecules, atoms numbered as in the SMILES, hydrogens last, ±0.004 eV)

**O=S(=O)(N[C@@H](O)C(Cl)(Cl)Oc1nnno1)c1ccnnc1**

{"conformer": "1", "shape": "O1-S2-N4-C5 -25°; S2-N4-C5-O6 81°; N4-C5-O6-H24 -67°; N4-C5-C7-Cl8 67°; C5-C7-O10-C11 -54°", "energy_above_the_lowest_ev": 0.000}
{"conformer": "2", "shape": "O1-S2-N4-C5 -20°; S2-N4-C5-O6 80°; N4-C5-O6-H24 -69°; N4-C5-C7-Cl8 67°; C5-C7-O10-C11 -55°", "energy_above_the_lowest_ev": 0.024}
{"conformer": "3", "shape": "O1-S2-N4-C5 54°; S2-N4-C5-O6 110°; N4-C5-O6-H24 -177°; N4-C5-C7-Cl8 -58°; C5-C7-O10-C11 58°", "energy_above_the_lowest_ev": 0.067}
{"conformer": "4", "shape": "O1-S2-N4-C5 -24°; S2-N4-C5-O6 79°; N4-C5-O6-H24 -65°; N4-C5-C7-Cl8 61°; C5-C7-O10-C11 180°; hydrogen bond O6-H···O1 2.27 Å", "energy_above_the_lowest_ev": 0.081}
{"conformer": "5", "shape": "O1-S2-N4-C5 -156°; S2-N4-C5-O6 80°; N4-C5-O6-H24 -67°; N4-C5-C7-Cl8 -177°; C5-C7-O10-C11 179°; hydrogen bond O6-H···O3 2.29 Å", "energy_above_the_lowest_ev": 0.091}

**C=C[C@@H]1C[C@@H](C(C)=O)CC[C@H]1CN**

{"conformer": "1", "shape": "C1-C2-C3-C4 -114°; C4-C5-C6-C7 -49°; C10-C11-C12-N13 -60°; C11-C12-N13-H31 74°; C2 on C3 equatorial; C6 on C5 axial; C12 on C11 equatorial", "energy_above_the_lowest_ev": 0.000}
{"conformer": "2", "shape": "C1-C2-C3-C4 -111°; C4-C5-C6-C7 177°; C10-C11-C12-N13 -63°; C11-C12-N13-H31 173°; C2 on C3 equatorial; C6 on C5 axial; C12 on C11 equatorial", "energy_above_the_lowest_ev": 0.007}
{"conformer": "3", "shape": "C1-C2-C3-C4 103°; C4-C5-C6-C7 -49°; C10-C11-C12-N13 -64°; C11-C12-N13-H31 73°; C2 on C3 equatorial; C6 on C5 axial; C12 on C11 equatorial", "energy_above_the_lowest_ev": 0.076}
{"conformer": "4", "shape": "C1-C2-C3-C4 8°; C4-C5-C6-C7 -46°; C10-C11-C12-N13 68°; C11-C12-N13-H31 78°; C2 on C3 equatorial; C6 on C5 axial; C12 on C11 equatorial", "energy_above_the_lowest_ev": 0.084}
{"conformer": "5", "shape": "C1-C2-C3-C4 13°; C4-C5-C6-C7 -49°; C10-C11-C12-N13 -151°; C11-C12-N13-H31 -49°; C2 on C3 equatorial; C6 on C5 axial; C12 on C11 equatorial", "energy_above_the_lowest_ev": 0.113}